Bond strengths, computed (gas phase, 298.15 K, some bonds left out, machine-learned potential, ±2 kJ/mol):

C=CCC(=O)OC(C=C)OC:

bond: radicals formed, bond dissociation enthalpy (kJ/mol)
C-C: vinyl radical ([CH]=C) + [CH2]C(=O)OC(C=C)OC, 403
C-C: allyl radical ([CH2]C=C) + C=CC(OC)O[C]=O, 324
C-O: C=CC[C]=O + C=CC([O])OC, 410
C-O: C=CCC([O])=O + C=C[CH]OC, 318
C-C: C=CCC(=O)O[CH]OC + vinyl radical ([CH]=C), 420
C-O: C=C[CH]OC(=O)CC=C + methoxy radical (C[O]), 313
C-O: C=CCC(=O)OC([O])C=C + methyl radical ([CH3]), 353
C-H: [CH]=CCC(=O)OC(C=C)OC + hydrogen atom ([H]), 466
C-H: C=[C]CC(=O)OC(C=C)OC + hydrogen atom ([H]), 456
C-H: C=C[CH]C(=O)OC(C=C)OC + hydrogen atom ([H]), 348
C-H: C=CCC(=O)O[C](C=C)OC + hydrogen atom ([H]), 365
C-H: C=[C]C(OC)OC(=O)CC=C + hydrogen atom ([H]), 466
C-H: [CH]=CC(OC)OC(=O)CC=C + hydrogen atom ([H]), 467
C-H: [CH2]OC(C=C)OC(=O)CC=C + hydrogen atom ([H]), 408

C=CCC(=O)OC(C=C)c1ccc([N+](=O)[O-])cc1:

C-C: vinyl radical ([CH]=C) + [CH2]C(=O)OC(C=C)c1ccc([N+](=O)[O-])cc1, 403
C-C: allyl radical ([CH2]C=C) + C=CC(O[C]=O)c1ccc([N+](=O)[O-])cc1, 330
C-O: C=CC[C]=O + C=CC([O])c1ccc([N+](=O)[O-])cc1, 422
C-O: C=CCC([O])=O + C=C[CH]c1ccc([N+](=O)[O-])cc1, 280
C-C: C=CCC(=O)O[CH]c1ccc([N+](=O)[O-])cc1 + vinyl radical ([CH]=C), 360
C-C: C=C[CH]OC(=O)CC=C + O=[N+]([O-])c1cc[c]cc1, 366
C-H: [CH]=CCC(=O)OC(C=C)c1ccc([N+](=O)[O-])cc1 + hydrogen atom ([H]), 466
C-H: C=[C]CC(=O)OC(C=C)c1ccc([N+](=O)[O-])cc1 + hydrogen atom ([H]), 455
C-H: C=C[CH]C(=O)OC(C=C)c1ccc([N+](=O)[O-])cc1 + hydrogen atom ([H]), 342
C-H: C=CCC(=O)O[C](C=C)c1ccc([N+](=O)[O-])cc1 + hydrogen atom ([H]), 331
C-H: C=[C]C(OC(=O)CC=C)c1ccc([N+](=O)[O-])cc1 + hydrogen atom ([H]), 459
C-H: [CH]=CC(OC(=O)CC=C)c1ccc([N+](=O)[O-])cc1 + hydrogen atom ([H]), 470
C-H: C=CCC(=O)OC(C=C)c1[c]cc([N+](=O)[O-])cc1 + hydrogen atom ([H]), 478
C-H: C=CCC(=O)OC(C=C)c1c[c]c([N+](=O)[O-])cc1 + hydrogen atom ([H]), 484

C=CCC(=O)OC(C=C)c1ccco1:

C-C: vinyl radical ([CH]=C) + [CH2]C(=O)OC(C=C)c1ccco1, 403
C-C: allyl radical ([CH2]C=C) + C=CC(O[C]=O)c1ccco1, 325
C-O: C=CC[C]=O + C=CC([O])c1ccco1, 421
C-O: C=CCC([O])=O + C=C[CH]c1ccco1, 266
C-C: C=CCC(=O)O[CH]c1ccco1 + vinyl radical ([CH]=C), 361
C-C: C=C[CH]OC(=O)CC=C + [c]1ccco1, 395
C-H: [CH]=CCC(=O)OC(C=C)c1ccco1 + hydrogen atom ([H]), 466
C-H: C=[C]CC(=O)OC(C=C)c1ccco1 + hydrogen atom ([H]), 456
C-H: C=C[CH]C(=O)OC(C=C)c1ccco1 + hydrogen atom ([H]), 349
C-H: C=CCC(=O)O[C](C=C)c1ccco1 + hydrogen atom ([H]), 325
C-H: C=[C]C(OC(=O)CC=C)c1ccco1 + hydrogen atom ([H]), 459
C-H: [CH]=CC(OC(=O)CC=C)c1ccco1 + hydrogen atom ([H]), 468
C-H: C=CCC(=O)OC(C=C)c1[c]cco1 + hydrogen atom ([H]), 503
C-H: C=CCC(=O)OC(C=C)c1c[c]co1 + hydrogen atom ([H]), 502
C-H: C=CCC(=O)OC(C=C)c1cc[c]o1 + hydrogen atom ([H]), 501

C=CCC(C=C)OC(=O)CC(C)=O:

C-C: vinyl radical ([CH]=C) + [CH2]C(C=C)OC(=O)CC(C)=O, 426
C-C: allyl radical ([CH2]C=C) + C=C[CH]OC(=O)CC(C)=O, 253
C-C: C=CC[CH]OC(=O)CC(C)=O + vinyl radical ([CH]=C), 418
C-O: C=C[CH]CC=C + CC(=O)CC([O])=O, 323
C-O: C=CCC([O])C=C + CC(=O)C[C]=O, 421
C-C: C=CCC(C=C)O[C]=O + [CH2]C(C)=O, 360
C-C: [CH2]C(=O)OC(C=C)CC=C + acetyl radical (C[C]=O), 329
C-C: C=CCC(C=C)OC(=O)C[C]=O + methyl radical ([CH3]), 357
C-H: [CH]=CCC(C=C)OC(=O)CC(C)=O + hydrogen atom ([H]), 467
C-H: C=[C]CC(C=C)OC(=O)CC(C)=O + hydrogen atom ([H]), 451
C-H: C=C[CH]C(C=C)OC(=O)CC(C)=O + hydrogen atom ([H]), 366
C-H: C=CC[C](C=C)OC(=O)CC(C)=O + hydrogen atom ([H]), 355
C-H: C=[C]C(CC=C)OC(=O)CC(C)=O + hydrogen atom ([H]), 457
C-H: [CH]=CC(CC=C)OC(=O)CC(C)=O + hydrogen atom ([H]), 466
C-H: C=CCC(C=C)OC(=O)[CH]C(C)=O + hydrogen atom ([H]), 386
C-H: [CH2]C(=O)CC(=O)OC(C=C)CC=C + hydrogen atom ([H]), 403